## Vibrations (computed, gas phase, harmonic)

### NC[C@]1(N)[C@@H](F)CO[C@@H]1CNc1ccccc1, C12H18FN3O

Vibrational wavenumbers, cm⁻¹: 36, 44, 62, 100, 106, 152, 163, 199, 216, 232, 246, 285, 314, 337, 360, 380, 396, 416, 444, 457, 504, 524, 562, 582, 626, 662, 698, 714, 758, 764, 768, 826, 838, 872, 887, 902, 921, 953, 975, 979, 980, 990, 1010, 1029, 1045, 1059, 1085, 1091, 1100, 1120, 1129, 1143, 1161, 1170, 1199, 1221, 1236, 1254, 1275, 1294, 1304, 1326, 1336, 1353, 1358, 1364, 1373, 1391, 1409, 1420, 1445, 1476, 1499, 1511, 1517, 1534, 1554, 1635, 1642, 1654, 1665, 2999, 3008, 3045, 3058, 3085, 3096, 3109, 3112, 3161, 3180, 3188, 3198, 3211, 3499, 3510, 3540, 3584, 3586
Zero-point energy: 788.3 kJ/mol
Entropy at 298.15 K (vibrations below 60 cm^-1 counted as 60): 522.8 J/(mol K)
Rotational constants (GHz): 0.804, 0.306, 0.284

### NC[C@@]1(N)[C@@H](CNc2ccccc2)OC[C@H]1F, C12H18FN3O

Vibrational wavenumbers, cm⁻¹: 26, 48, 59, 74, 126, 151, 178, 203, 224, 250, 258, 298, 304, 318, 346, 370, 397, 417, 439, 493, 502, 518, 548, 599, 626, 664, 704, 717, 739, 762, 814, 834, 856, 866, 886, 894, 907, 966, 971, 973, 989, 1010, 1015, 1037, 1048, 1060, 1090, 1099, 1100, 1117, 1130, 1146, 1159, 1170, 1198, 1202, 1226, 1249, 1256, 1289, 1297, 1305, 1325, 1348, 1354, 1363, 1364, 1398, 1413, 1423, 1442, 1481, 1516, 1520, 1534, 1541, 1584, 1639, 1645, 1653, 1658, 2982, 2994, 3048, 3052, 3087, 3092, 3104, 3113, 3168, 3179, 3188, 3201, 3209, 3451, 3492, 3501, 3581, 3591
Zero-point energy: 788.0 kJ/mol
Entropy at 298.15 K (vibrations below 60 cm^-1 counted as 60): 523.3 J/(mol K)
Rotational constants (GHz): 0.925, 0.262, 0.238

### NC[C@]1(N)CCC[C@]2(CCO)CCCC[C@H]2C1, C14H28N2O

Vibrational wavenumbers, cm⁻¹: 51, 69, 87, 107, 130, 160, 174, 198, 230, 244, 253, 262, 268, 274, 297, 308, 319, 343, 360, 386, 398, 417, 435, 461, 489, 510, 516, 531, 564, 590, 720, 760, 781, 814, 834, 850, 860, 873, 880, 899, 906, 932, 967, 972, 986, 989, 999, 1020, 1036, 1054, 1070, 1087, 1087, 1091, 1105, 1114, 1121, 1130, 1146, 1154, 1168, 1178, 1206, 1215, 1239, 1248, 1254, 1276, 1291, 1300, 1303, 1314, 1320, 1336, 1362, 1365, 1370, 1373, 1376, 1381, 1386, 1394, 1395, 1402, 1406, 1416, 1429, 1432, 1482, 1485, 1490, 1490, 1495, 1498, 1502, 1506, 1512, 1515, 1527, 1637, 1651, 2949, 2980, 3005, 3011, 3013, 3014, 3019, 3024, 3026, 3031, 3034, 3050, 3052, 3056, 3061, 3066, 3068, 3069, 3072, 3077, 3080, 3098, 3108, 3477, 3502, 3567, 3596, 3842
Zero-point energy: 1097.8 kJ/mol
Entropy at 298.15 K (vibrations below 60 cm^-1 counted as 60): 544.2 J/(mol K)
Rotational constants (GHz): 0.654, 0.327, 0.271

### NC[C@]1(N)CCC[C@]2(CCO)CCCC[C@@H]2C1, C14H28N2O

Vibrational wavenumbers, cm⁻¹: 51, 74, 117, 122, 149, 158, 169, 205, 225, 244, 255, 262, 276, 295, 296, 310, 339, 360, 371, 391, 402, 430, 449, 455, 480, 490, 516, 551, 596, 604, 697, 761, 812, 831, 845, 854, 859, 872, 886, 891, 907, 923, 928, 936, 958, 985, 1009, 1013, 1022, 1031, 1057, 1063, 1083, 1094, 1112, 1114, 1121, 1124, 1143, 1169, 1171, 1182, 1198, 1210, 1231, 1249, 1264, 1279, 1289, 1300, 1314, 1325, 1338, 1346, 1361, 1366, 1370, 1379, 1382, 1386, 1388, 1393, 1401, 1404, 1405, 1414, 1423, 1429, 1472, 1478, 1483, 1488, 1494, 1498, 1502, 1503, 1507, 1514, 1524, 1660, 1672, 3000, 3006, 3010, 3011, 3014, 3020, 3024, 3026, 3028, 3029, 3034, 3044, 3052, 3056, 3062, 3068, 3072, 3074, 3077, 3081, 3086, 3113, 3114, 3481, 3497, 3567, 3586, 3836
Zero-point energy: 1099.4 kJ/mol
Entropy at 298.15 K (vibrations below 60 cm^-1 counted as 60): 536.1 J/(mol K)
Rotational constants (GHz): 0.613, 0.383, 0.310

### NC[C@]1(N)CCC[C@@]2(CCO)CCCC[C@H]2C1, C14H28N2O

Vibrational wavenumbers, cm⁻¹: 18, 42, 84, 117, 129, 156, 176, 196, 219, 227, 252, 256, 266, 276, 311, 319, 346, 361, 371, 391, 409, 422, 433, 462, 472, 516, 527, 544, 628, 632, 690, 753, 774, 809, 827, 840, 864, 870, 893, 912, 923, 930, 941, 946, 968, 984, 1010, 1013, 1029, 1048, 1053, 1072, 1081, 1096, 1108, 1110, 1120, 1136, 1150, 1165, 1167, 1185, 1200, 1234, 1242, 1259, 1265, 1280, 1284, 1300, 1304, 1317, 1325, 1331, 1348, 1355, 1363, 1369, 1382, 1385, 1389, 1395, 1399, 1406, 1412, 1415, 1422, 1455, 1470, 1485, 1488, 1494, 1496, 1498, 1500, 1510, 1516, 1521, 1530, 1660, 1662, 2966, 3008, 3011, 3016, 3018, 3019, 3022, 3024, 3029, 3042, 3046, 3048, 3052, 3060, 3060, 3065, 3066, 3069, 3073, 3077, 3081, 3086, 3097, 3462, 3518, 3546, 3600, 3852
Zero-point energy: 1098.8 kJ/mol
Entropy at 298.15 K (vibrations below 60 cm^-1 counted as 60): 543.6 J/(mol K)
Rotational constants (GHz): 0.650, 0.352, 0.269

### NCC1(/N=C(/F)[C@]2(NO)C[C@H](F)CS2)CCC1, C10H17F2N3OS

Vibrational wavenumbers, cm⁻¹: 32, 55, 78, 104, 106, 120, 131, 136, 166, 185, 211, 231, 245, 261, 304, 317, 338, 352, 362, 382, 422, 455, 458, 465, 484, 543, 569, 636, 684, 717, 778, 786, 805, 841, 856, 872, 897, 911, 918, 945, 954, 966, 991, 1005, 1020, 1056, 1061, 1085, 1088, 1095, 1140, 1148, 1149, 1184, 1205, 1212, 1228, 1243, 1255, 1255, 1267, 1275, 1294, 1307, 1313, 1337, 1363, 1388, 1394, 1429, 1479, 1482, 1488, 1492, 1504, 1506, 1519, 1654, 1807, 2970, 3061, 3066, 3074, 3078, 3081, 3094, 3107, 3122, 3136, 3144, 3150, 3161, 3488, 3509, 3598, 3831
Zero-point energy: 732.5 kJ/mol
Entropy at 298.15 K (vibrations below 60 cm^-1 counted as 60): 555.6 J/(mol K)
Rotational constants (GHz): 0.567, 0.307, 0.288